## Computed reaction enthalpies from bond strengths (isolated molecules, 298.15 K, bond dissociation enthalpies in kJ/mol, ±2 kJ/mol)

CN(Cc1ccco1)C(=O)CC(F)F + F (hydrogen fluoride) → FCc1ccco1 (2-fluoromethylfuran) + CNC(=O)CC(F)F: ΔH 36.1 kJ/mol
  broken: C-N in CN(Cc1ccco1)C(=O)CC(F)F 312.1, F-H in F (hydrogen fluoride) 570.3
  formed: C-F in FCc1ccco1 (2-fluoromethylfuran) 393.1, N-H in CNC(=O)CC(F)F 453.2

C=C(C)C(CCOC)N=O + [H][H] (hydrogen) → CO (methanol) + C=C(C)C(CC)N=O: ΔH -67.5 kJ/mol
  broken: O-C in C=C(C)C(CCOC)N=O 360.6, H-H in [H][H] (hydrogen) 435.4
  formed: O-H in CO (methanol) 438.1, C-H in C=C(C)C(CC)N=O 425.4

N#CCC(N)CCN + F (hydrogen fluoride) → N#CCC(N)CCF + N (ammonia): ΔH 9.7 kJ/mol
  broken: C-N in N#CCC(N)CCN 360.8, F-H in F (hydrogen fluoride) 570.3
  formed: C-F in N#CCC(N)CCF 472.8, N-H in N (ammonia) 448.6